Calculated bond lengths and angles (isolated molecules, atoms numbered as in the SMILES, hydrogens last):

C#C[C@H]1C[C@H]2CCC[C@H](CNc3ncccc3CN)[C@H]2CCO1:

| bond | length (Å) |
| --- | --- |
| C1#C2 | 1.205 |
| C2-C3 | 1.467 |
| C3-C4 | 1.539 |
| C4-C5 | 1.531 |
| C5-C6 | 1.526 |
| C6-C7 | 1.525 |
| C7-C8 | 1.527 |
| C8-C9 | 1.537 |
| C9-C10 | 1.537 |
| C10-N11 | 1.448 |
| N11-C12 | 1.363 |
| C12:N13 | 1.335 |
| N13:C14 | 1.339 |
| C14:C15 | 1.381 |
| C15:C16 | 1.397 |
| C16:C17 | 1.379 |
| C17-C18 | 1.501 |
| C18-N19 | 1.470 |
| C9-C20 | 1.544 |
| C20-C21 | 1.532 |
| C21-C22 | 1.517 |
| C22-O23 | 1.420 |
| O23-C3 | 1.416 |
| C20-C5 | 1.541 |
| C17:C12 | 1.423 |

| angle | value (degrees) |
| --- | --- |
| C1-C2-C3 | 177.9 |
| C2-C3-C4 | 112.0 |
| C2-C3-O23 | 106.8 |
| C4-C3-O23 | 114.5 |
| C3-C4-C5 | 117.8 |
| C4-C5-C6 | 115.1 |
| C4-C5-C20 | 112.8 |
| C6-C5-C20 | 112.0 |
| C5-C6-C7 | 109.5 |
| C6-C7-C8 | 111.4 |
| C7-C8-C9 | 114.6 |
| C8-C9-C10 | 114.7 |
| C8-C9-C20 | 112.0 |
| C10-C9-C20 | 114.3 |

CC(C)[C@H](N)CCCl:

| bond | length (Å) |
| --- | --- |
| C1-C2 | 1.523 |
| C2-C3 | 1.525 |
| C2-C4 | 1.539 |
| C4-N5 | 1.463 |
| C4-C6 | 1.525 |
| C6-C7 | 1.513 |
| C7-Cl8 | 1.794 |

| angle | value (degrees) |
| --- | --- |
| C1-C2-C3 | 110.4 |
| C1-C2-C4 | 111.0 |
| C3-C2-C4 | 113.2 |
| C2-C4-N5 | 115.8 |
| C2-C4-C6 | 111.9 |
| N5-C4-C6 | 108.2 |
| C4-C6-C7 | 113.0 |
| C6-C7-Cl8 | 111.3 |

Fc1ccon1:

| bond | length (Å) |
| --- | --- |
| F1-C2 | 1.315 |
| C2:C3 | 1.415 |
| C3:C4 | 1.352 |
| C4:O5 | 1.342 |
| O5:N6 | 1.390 |
| N6:C2 | 1.300 |

| angle | value (degrees) |
| --- | --- |
| F1-C2-C3 | 125.9 |
| F1-C2-N6 | 119.9 |
| C3-C2-N6 | 114.3 |
| C2-C3-C4 | 101.7 |
| C3-C4-O5 | 110.9 |
| C4-O5-N6 | 109.2 |
| O5-N6-C2 | 104.0 |

C#C[C@H]1C[C@H]1/C=C/C1CCC1:

| bond | length (Å) |
| --- | --- |
| C1#C2 | 1.206 |
| C2-C3 | 1.438 |
| C3-C4 | 1.507 |
| C4-C5 | 1.503 |
| C5-C6 | 1.472 |
| C6=C7 | 1.336 |
| C7-C8 | 1.484 |
| C8-C9 | 1.551 |
| C9-C10 | 1.543 |
| C10-C11 | 1.543 |
| C5-C3 | 1.525 |
| C11-C8 | 1.551 |

| angle | value (degrees) |
| --- | --- |
| C1-C2-C3 | 179.5 |
| C2-C3-C4 | 119.5 |
| C2-C3-C5 | 119.8 |
| C4-C3-C5 | 59.4 |
| C3-C4-C5 | 60.9 |
| C4-C5-C6 | 120.1 |
| C4-C5-C3 | 59.7 |
| C6-C5-C3 | 120.2 |
| C5-C6-C7 | 123.7 |
| C6-C7-C8 | 124.9 |
| C7-C8-C9 | 118.8 |
| C7-C8-C11 | 118.8 |
| C9-C8-C11 | 87.4 |
| C8-C9-C10 | 88.5 |

C[C@H](C#N)CF:

| bond | length (Å) |
| --- | --- |
| C1-C2 | 1.527 |
| C2-C3 | 1.466 |
| C3#N4 | 1.156 |
| C2-C5 | 1.523 |
| C5-F6 | 1.382 |

| angle | value (degrees) |
| --- | --- |
| C1-C2-C3 | 111.1 |
| C1-C2-C5 | 111.9 |
| C3-C2-C5 | 108.2 |
| C2-C3-N4 | 178.4 |
| C2-C5-F6 | 108.5 |

CS/C=C\c1cccc(SC)c1:

| bond | length (Å) |
| --- | --- |
| C1-S2 | 1.801 |
| S2-C3 | 1.746 |
| C3=C4 | 1.345 |
| C4-C5 | 1.460 |
| C5:C6 | 1.399 |
| C6:C7 | 1.389 |
| C7:C8 | 1.387 |
| C8:C9 | 1.399 |
| C9-S10 | 1.759 |
| S10-C11 | 1.796 |
| C9:C12 | 1.392 |
| C12:C5 | 1.402 |

| angle | value (degrees) |
| --- | --- |
| C1-S2-C3 | 99.0 |
| S2-C3-C4 | 128.6 |
| C3-C4-C5 | 130.3 |
| C4-C5-C6 | 118.0 |
| C4-C5-C12 | 123.3 |
| C6-C5-C12 | 118.6 |
| C5-C6-C7 | 120.6 |
| C6-C7-C8 | 120.5 |
| C7-C8-C9 | 119.7 |
| C8-C9-S10 | 116.6 |
| C8-C9-C12 | 119.8 |
| S10-C9-C12 | 123.6 |
| C9-S10-C11 | 102.6 |
| C9-C12-C5 | 120.8 |